Relaxed molecules, calculated positions (Å). Atoms in the order of the SMILES, hydrogens last

OC=C=CC1CCC1

18
OC=C=CC1CCC1
O 3.383 -1.265 -0.568
C 2.183 -1.576 -1.161
C 1.172 -0.758 -1.311
C 0.149 0.054 -1.441
C -0.930 0.223 -0.420
C -0.983 1.550 0.384
C -1.435 0.724 1.608
C -0.848 -0.530 0.922
H 3.348 -0.347 -0.291
H 2.161 -2.599 -1.506
H 0.070 0.665 -2.337
H -1.902 0.052 -0.889
H 0.022 1.946 0.524
H -1.636 2.341 0.023
H -1.036 1.004 2.579
H -2.520 0.672 1.671
H -1.390 -1.468 1.010
H 0.192 -0.690 1.204

CS[C@@H](O)/C=C\C(=O)C#N

17
CS[C@@H](O)/C=C\C(=O)C#N
C 1.679 -1.743 0.933
S 0.078 -1.938 0.123
C -0.793 -0.492 0.803
O -0.917 -0.542 2.207
C -0.059 0.771 0.501
C -0.086 1.477 -0.640
C -0.887 1.106 -1.812
O -1.611 0.140 -1.909
C -0.761 2.037 -2.957
N -0.649 2.774 -3.842
H 2.207 -2.682 0.799
H 1.543 -1.558 1.996
H 2.257 -0.943 0.478
H -1.760 -0.518 0.302
H -1.313 -1.389 2.431
H 0.563 1.127 1.314
H 0.511 2.374 -0.730

COCC(=N)Cc1ccncc1

24
COCC(=N)Cc1ccncc1
C -0.588 -0.475 -3.629
O -0.035 -1.194 -2.549
C 0.485 -0.340 -1.569
C 0.988 -1.146 -0.400
N 0.960 -2.414 -0.335
C 1.511 -0.343 0.763
C 0.387 0.333 1.508
C -0.656 -0.417 2.049
C -1.683 0.239 2.714
N -1.743 1.565 2.873
C -0.741 2.274 2.354
C 0.332 1.712 1.671
H -1.418 0.153 -3.297
H 0.166 0.159 -4.106
H -0.951 -1.202 -4.348
H 1.313 0.259 -1.973
H -0.280 0.365 -1.214
H 0.551 -2.783 -1.195
H 2.039 -1.031 1.421
H 2.216 0.412 0.412
H -0.668 -1.493 1.944
H -2.501 -0.326 3.142
H -0.797 3.347 2.489
H 1.115 2.346 1.276

CO[C@@H]1C[C@@H]1/C=C/C(F)(F)F

20
CO[C@@H]1C[C@@H]1/C=C/C(F)(F)F
C 0.014 -1.347 2.173
O 1.193 -1.122 1.421
C 1.063 -1.589 0.123
C 1.919 -0.943 -0.894
C 0.416 -0.691 -0.918
C -0.071 0.628 -0.505
C -1.117 1.238 -1.060
C -1.599 2.571 -0.612
F -1.574 3.465 -1.613
F -0.877 3.080 0.389
F -2.874 2.513 -0.191
H -0.210 -2.415 2.234
H 0.195 -0.960 3.171
H -0.839 -0.830 1.728
H 0.859 -2.652 0.040
H 2.532 -0.127 -0.543
H 2.343 -1.546 -1.682
H -0.148 -1.184 -1.697
H 0.460 1.112 0.304
H -1.685 0.801 -1.870